## Bond lengths and angles (computed, gas phase, atoms numbered as in the SMILES, hydrogens last)

### CN(C)C/N=C\CC(N)=O

| bond | length (Å) |
| --- | --- |
| C1-N2 | 1.456 |
| N2-C3 | 1.460 |
| N2-C4 | 1.460 |
| C4-N5 | 1.455 |
| N5=C6 | 1.273 |
| C6-C7 | 1.506 |
| C7-C8 | 1.528 |
| C8-N9 | 1.353 |
| C8=O10 | 1.216 |

| angle | value (degrees) |
| --- | --- |
| C1-N2-C3 | 110.1 |
| C1-N2-C4 | 109.4 |
| C3-N2-C4 | 110.3 |
| N2-C4-N5 | 111.2 |
| C4-N5-C6 | 118.5 |
| N5-C6-C7 | 129.3 |
| C6-C7-C8 | 109.6 |
| C7-C8-N9 | 113.6 |
| C7-C8-O10 | 122.1 |
| N9-C8-O10 | 124.3 |

### CN(C)C/N=C/CN

| bond | length (Å) |
| --- | --- |
| C1-N2 | 1.451 |
| N2-C3 | 1.453 |
| N2-C4 | 1.440 |
| C4-N5 | 1.463 |
| N5=C6 | 1.266 |
| C6-C7 | 1.505 |
| C7-N8 | 1.449 |

| angle | value (degrees) |
| --- | --- |
| C1-N2-C3 | 111.3 |
| C1-N2-C4 | 112.2 |
| C3-N2-C4 | 112.7 |
| N2-C4-N5 | 113.3 |
| C4-N5-C6 | 116.9 |
| N5-C6-C7 | 122.4 |
| C6-C7-N8 | 116.5 |

### CN(C)C/N=C/CO

| bond | length (Å) |
| --- | --- |
| C1-N2 | 1.454 |
| N2-C3 | 1.452 |
| N2-C4 | 1.439 |
| C4-N5 | 1.464 |
| N5=C6 | 1.265 |
| C6-C7 | 1.498 |
| C7-O8 | 1.401 |

| angle | value (degrees) |
| --- | --- |
| C1-N2-C3 | 111.3 |
| C1-N2-C4 | 112.7 |
| C3-N2-C4 | 112.2 |
| N2-C4-N5 | 113.2 |
| C4-N5-C6 | 117.9 |
| N5-C6-C7 | 119.7 |
| C6-C7-O8 | 111.9 |